Molecules relaxed and distorted: calculated positions (nm); atoms in the order of the SMILES, hydrogens last

## C[S@@](=O)COC(=S)CN

Relaxed:
{"atoms": ["C", "S", "O", "C", "O", "C", "S", "C", "N", "H", "H", "H", "H", "H", "H", "H", "H", "H"],
 "positions": [[-0.2958, 0.0964, 0.1361], [-0.1987, -0.0429, 0.0771], [-0.2427, -0.0717, -0.0608], [-0.0469, 0.0548, 0.0634], [0.0515, -0.0376, 0.0205], [0.1713, 0.0106, -0.0152], [0.2169, 0.1661, -0.0026], [0.2546, -0.1016, -0.0725], [0.2011, -0.1551, -0.1968], [-0.2892, 0.178, 0.0642], [-0.2604, 0.1272, 0.2343], [-0.3984, 0.0612, 0.1429], [-0.0203, 0.0985, 0.1597], [-0.0621, 0.1327, -0.0115], [0.3553, -0.0644, -0.0892], [0.2588, -0.1819, 0.0011], [0.1984, -0.0828, -0.2675], [0.1062, -0.1874, -0.1832]]}

25.8 kJ/mol higher:
{"atoms": ["C", "S", "O", "C", "O", "C", "S", "C", "N", "H", "H", "H", "H", "H", "H", "H", "H", "H"],
 "positions": [[-0.2855, 0.0999, 0.1353], [-0.1987, -0.0429, 0.0771], [-0.2427, -0.0717, -0.0608], [-0.0469, 0.0548, 0.0634], [0.0515, -0.0376, 0.0205], [0.1713, 0.0106, -0.0152], [0.2169, 0.1661, -0.0026], [0.2546, -0.1016, -0.0725], [0.2011, -0.1551, -0.1968], [-0.2892, 0.178, 0.0642], [-0.2604, 0.1272, 0.2343], [-0.3984, 0.0612, 0.1429], [-0.0203, 0.0985, 0.1597], [-0.0621, 0.1327, -0.0115], [0.3553, -0.0644, -0.0892], [0.2588, -0.1819, 0.0011], [0.1984, -0.0828, -0.2675], [0.1062, -0.1874, -0.1832]]}

## N#Cc1ncccc1CN

38.6 kJ/mol higher:
{"atoms": ["N", "C", "C", "N", "C", "C", "C", "C", "C", "N", "H", "H", "H", "H", "H", "H", "H"],
 "positions": [[-0.0871, 0.0192, -0.344], [-0.0382, 0.0472, -0.2444], [0.0222, 0.0681, -0.1181], [0.1015, 0.1802, -0.1095], [0.1616, 0.2073, 0.0077], [0.141, 0.1278, 0.1178], [0.0625, 0.0146, 0.1162], [0.0018, -0.0193, -0.0095], [-0.0821, -0.1418, -0.0239], [-0.1443, -0.1807, 0.1027], [0.2219, 0.2918, 0.0124], [0.1921, 0.1526, 0.2133], [0.0424, -0.048, 0.1989], [-0.0249, -0.2209, -0.0578], [-0.1613, -0.1217, -0.1022], [-0.2236, -0.1167, 0.1297], [-0.1879, -0.2684, 0.0952]]}

Relaxed:
{"atoms": ["N", "C", "C", "N", "C", "C", "C", "C", "C", "N", "H", "H", "H", "H", "H", "H", "H"],
 "positions": [[-0.0886, 0.019, -0.3429], [-0.0372, 0.0442, -0.2423], [0.0243, 0.0705, -0.1142], [0.1024, 0.179, -0.1088], [0.1604, 0.2055, 0.0079], [0.1432, 0.1266, 0.1213], [0.0618, 0.0147, 0.1135], [-0.0003, -0.0162, -0.0072], [-0.0874, -0.1383, -0.0228], [-0.1459, -0.1775, 0.105], [0.223, 0.2936, 0.0107], [0.1928, 0.1528, 0.2136], [0.0446, -0.0493, 0.1986], [-0.0249, -0.2208, -0.0576], [-0.1608, -0.1198, -0.1016], [-0.2209, -0.1144, 0.1299], [-0.1867, -0.2696, 0.0972]]}

## COCc1cccc(/C=C/CC#N)c1

Relaxed:
{"atoms": ["C", "O", "C", "C", "C", "C", "C", "C", "C", "C", "C", "C", "N", "C", "H", "H", "H", "H", "H", "H", "H", "H", "H", "H", "H", "H", "H"],
 "positions": [[0.0373, -0.2105, -0.2873], [-0.02, -0.2739, -0.1749], [0.0716, -0.2855, -0.0682], [0.1053, -0.1533, -0.0034], [0.2356, -0.1249, 0.0371], [0.2642, -0.0048, 0.1008], [0.1632, 0.088, 0.1228], [0.0323, 0.0622, 0.0811], [-0.0703, 0.1645, 0.1048], [-0.1941, 0.1643, 0.0547], [-0.2975, 0.2704, 0.0807], [-0.2495, 0.3785, 0.1667], [-0.2098, 0.463, 0.2348], [0.0048, -0.0598, 0.0188], [0.1236, -0.267, -0.3239], [0.0693, -0.1086, -0.264], [-0.0389, -0.2075, -0.3645], [0.0237, -0.3513, 0.0044], [0.1638, -0.3341, -0.1022], [0.3143, -0.197, 0.0191], [0.3651, 0.0169, 0.1328], [0.1856, 0.1819, 0.1717], [-0.04, 0.2474, 0.168], [-0.2274, 0.0843, -0.0102], [-0.3859, 0.2266, 0.1273], [-0.3308, 0.3144, -0.0135], [-0.0955, -0.0839, -0.0134]]}

202.1 kJ/mol higher:
{"atoms": ["C", "O", "C", "C", "C", "C", "C", "C", "C", "C", "C", "C", "N", "C", "H", "H", "H", "H", "H", "H", "H", "H", "H", "H", "H", "H", "H"],
 "positions": [[0.0392, -0.212, -0.2929], [-0.0108, -0.2704, -0.1745], [0.0759, -0.2803, -0.0716], [0.1059, -0.1529, -0.007], [0.2324, -0.1268, 0.0391], [0.2596, -0.0089, 0.1046], [0.1533, 0.0889, 0.1179], [0.0333, 0.0633, 0.0861], [-0.0745, 0.1601, 0.1084], [-0.1904, 0.1643, 0.0577], [-0.2984, 0.2695, 0.0787], [-0.2414, 0.3759, 0.1691], [-0.2087, 0.4603, 0.2335], [0.0063, -0.0587, 0.0168], [0.131, -0.2672, -0.3319], [0.0719, -0.1066, -0.2617], [-0.0326, -0.2068, -0.3636], [0.0242, -0.3537, 0.0036], [0.1729, -0.3335, -0.1009], [0.3173, -0.1935, 0.0176], [0.3646, 0.0218, 0.1268], [0.1865, 0.186, 0.1775], [-0.042, 0.259, 0.1678], [-0.2253, 0.0908, -0.0176], [-0.3792, 0.2246, 0.1296], [-0.3232, 0.3122, -0.008], [-0.0898, -0.0835, -0.0208]]}

## CCC/N=C(\CN)OC

92.9 kJ/mol higher:
{"atoms": ["C", "C", "C", "N", "C", "C", "N", "O", "C", "H", "H", "H", "H", "H", "H", "H", "H", "H", "H", "H", "H", "H", "H"],
 "positions": [[0.2099, -0.1123, -0.1395], [0.0784, -0.0923, -0.2136], [-0.0099, 0.0115, -0.1571], [-0.0566, -0.0344, -0.0288], [-0.0902, 0.0404, 0.0655], [-0.082, 0.1924, 0.0733], [0.0016, 0.2414, 0.1789], [-0.1278, -0.0134, 0.1871], [-0.1353, -0.1511, 0.1963], [0.2708, -0.1777, -0.1805], [0.1756, -0.1466, -0.0376], [0.273, -0.0202, -0.1283], [0.1081, -0.0546, -0.3217], [0.0297, -0.1865, -0.2291], [-0.0943, 0.0273, -0.2194], [0.0519, 0.1075, -0.1494], [-0.1945, 0.2281, 0.0903], [-0.0513, 0.2321, -0.0258], [-0.0278, 0.2088, 0.2694], [0.0958, 0.2192, 0.1608], [-0.2092, -0.1894, 0.1207], [-0.0388, -0.1941, 0.1826], [-0.1626, -0.1687, 0.2954]]}

Relaxed:
{"atoms": ["C", "C", "C", "N", "C", "C", "N", "O", "C", "H", "H", "H", "H", "H", "H", "H", "H", "H", "H", "H", "H", "H", "H"],
 "positions": [[0.2092, -0.1102, -0.137], [0.0826, -0.0889, -0.2185], [-0.0104, 0.0131, -0.1548], [-0.058, -0.0369, -0.0269], [-0.0886, 0.0421, 0.067], [-0.0862, 0.1931, 0.0732], [-0.0006, 0.2483, 0.1777], [-0.1321, -0.0064, 0.1857], [-0.136, -0.1483, 0.1969], [0.2746, -0.1837, -0.1838], [0.1846, -0.1454, -0.0369], [0.265, -0.017, -0.1272], [0.1082, -0.0547, -0.3191], [0.0286, -0.1831, -0.229], [-0.0965, 0.0293, -0.2201], [0.0424, 0.1086, -0.146], [-0.1883, 0.2267, 0.0915], [-0.0557, 0.234, -0.0226], [-0.0269, 0.208, 0.2667], [0.0955, 0.2211, 0.1613], [-0.2025, -0.1909, 0.1222], [-0.0365, -0.1904, 0.1829], [-0.1724, -0.1684, 0.2971]]}